# Reaction enthalpies from bond strengths, computed (gas phase, 298.15 K, bond dissociation enthalpies in kJ/mol, from a machine-learned potential, ±2 kJ/mol)

CC(=O)COC(=O)C(O)N(C)C + hydrogen ([H][H]) -> CN(C)C(O)C(=O)OCC=O + methane (C); broken C-C in CC(=O)COC(=O)C(O)N(C)C 359.0, H-H in hydrogen ([H][H]) 435.4; formed C-H in CN(C)C(O)C(=O)OCC=O 377.4, C-H in methane (C) 438.0; ΔH 794.4 - 815.4 = -21.0 kJ/mol

CC(=O)COC(=O)C(O)c1ccccc1 + methane (C) -> CCOC(=O)C(O)c1ccccc1 + acetaldehyde (CC=O); broken C-C in CC(=O)COC(=O)C(O)c1ccccc1 347.3, C-H in methane (C) 438.0; formed C-C in CCOC(=O)C(O)c1ccccc1 382.3, C-H in acetaldehyde (CC=O) 372.9; ΔH 785.3 - 755.2 = 30.1 kJ/mol

CC(=O)NC(O)C(=O)OCC(C)C + ammonia (N) -> methylamine (CN) + CCCOC(=O)C(O)NC(C)=O; broken C-C in CC(=O)NC(O)C(=O)OCC(C)C 373.1, N-H in ammonia (N) 448.6; formed C-N in methylamine (CN) 352.4, C-H in CCCOC(=O)C(O)NC(C)=O 416.8; ΔH 821.7 - 769.2 = 52.5 kJ/mol